Reaction energies, computed (isolated molecules, 298.15 K, ±1.9 kJ/mol)

| reaction | type | ΔH (kJ/mol) |
| --- | --- | --- |
| OCCN=C=S + C -> CCN=C=S + CO | exchange of groups with methane | 24.1 |
| OCCN=C=S -> O=CCN=C=S + [H][H] | loss of hydrogen from the alcohol | 84.0 |
| OCN=C=S -> O=CN=C=S + [H][H] | loss of hydrogen from the alcohol | 56.9 |
| OCN=C=S + ClCl -> OC(Cl)N=C=S + Cl | chlorination of a saturated carbon | -128.1 |
| S=C=NCBr + ClCl -> S=C=NC(Cl)Br + Cl | chlorination of a saturated carbon | -102.1 |
| S=C=NCBr + Cl -> S=C=NCCl + Br | exchange of bromine for chlorine | 8.7 |